## Computed reaction enthalpies from bond strengths (gas phase, 298.15 K, bond dissociation enthalpies in kJ/mol, from a machine-learned potential, ±2 kJ/mol)

CC(C)(O)CC(F)(F)F + hydrogen chloride (Cl) -> chloromethane (CCl) + CC(O)CC(F)(F)F: ΔH 43.5 kJ/mol
  broken: C-C in CC(C)(O)CC(F)(F)F 357.3, Cl-H in hydrogen chloride (Cl) 431.1
  formed: C-Cl in chloromethane (CCl) 349.7, C-H in CC(O)CC(F)(F)F 395.2

CN(C)CS(=O)(=O)NCCN + water (O) -> ethanolamine (NCCO) + CN(C)CS(N)(=O)=O: ΔH 30.2 kJ/mol
  broken: C-N in CN(C)CS(=O)(=O)NCCN 383.8, O-H in water (O) 496.4
  formed: C-O in ethanolamine (NCCO) 404.8, N-H in CN(C)CS(N)(=O)=O 445.2